Reaction energies (calculated, isolated molecules, 298.15 K, ±0.017 to 0.05 eV)

| reaction | type | ΔH (eV) | Gibbs energy of reaction (eV) |
| --- | --- | --- | --- |
| N#CC(O)Cl + ClCl (chlorine) → N#CC(O)(Cl)Cl + Cl (hydrogen chloride) | chlorination of a saturated carbon | -1.018 | -0.989 |
| N#CC(O)Cl + C (methane) → CC#N (acetonitrile) + OCCl | exchange of groups with methane | -0.231 | -0.281 |
| N#CC(O)Cl + C (methane) → C#N (hydrogen cyanide) + CC(O)Cl | exchange of groups with methane | -0.121 | -0.130 |
| N#CC(O)Cl → N#CC(=O)Cl + [H][H] (hydrogen) | loss of hydrogen from the alcohol | 0.740 | 0.362 |
| O=Cc1cnccn1 + C#N (hydrogen cyanide) → N#CC(O)c1cnccn1 | addition of hydrogen cyanide to the carbonyl group | -0.506 | -0.026 |
| O=Cc1cnccn1 + OO (hydrogen peroxide) → O=C(O)c1cnccn1 + O (water) | oxidation of the C(=O)-H group with hydrogen peroxide | -3.783 | -3.709 |
| O=Cc1cnccn1 + CN (methylamine) → CN=Cc1cnccn1 + O (water) | imine formation with methylamine | -0.308 | -0.255 |
| CS(=O)(=O)C1CCO1 + ClCl (chlorine) → CS(=O)(=O)C1OCC1Cl + Cl (hydrogen chloride) | chlorination of a saturated carbon | -1.176 | -1.160 |
| CS(=O)(=O)C1CCO1 + ClCl (chlorine) → CS(=O)(=O)C1(Cl)CCO1 + Cl (hydrogen chloride) | chlorination of a saturated carbon | -1.332 | -1.300 |
| C(=Cc1ccncc1)OCCc1ccccc1 + [H][H] (hydrogen) → c1ccc(CCOCCc2ccncc2)cc1 | hydrogenation of the C=C bond | -1.029 | -0.651 |
| C(=Cc1ccncc1)OCCc1ccccc1 + C=CC=C (1,3-butadiene) → C1=CCC(c2ccncc2)C(OCCc2ccccc2)C1 | Diels-Alder reaction with 1,3-butadiene | -1.593 | -0.947 |
| C(=Cc1ccncc1)OCCc1ccccc1 + Br (hydrogen bromide) → BrC(COCCc1ccccc1)c1ccncc1 | addition of hydrogen bromide to the C=C bond | -0.464 | 0.020 |
| C(=Cc1ccncc1)OCCc1ccccc1 + ClCl (chlorine) → ClC(Cc1ccccc1)OC=Cc1ccncc1 + Cl (hydrogen chloride) | chlorination of a saturated carbon | -1.332 | -1.313 |
| O=C(CS)OCc1ccccc1 + ClCl (chlorine) → O=C(CS)OCc1cccc(Cl)c1 + Cl (hydrogen chloride) | chlorination of the aromatic ring | -1.270 | -1.235 |
| O=C(CS)OCc1ccccc1 + ClCl (chlorine) → O=C(CS)OC(Cl)c1ccccc1 + Cl (hydrogen chloride) | chlorination of a saturated carbon | -1.249 | -1.230 |
| O=C(CS)OCc1ccccc1 + O (water) → O=C(O)CS + OCc1ccccc1 (benzyl alcohol) | hydrolysis of the C(=O)-O bond | 0.209 | 0.101 |
| O=C(CS)OCc1ccccc1 + ClCl (chlorine) → O=C(CS)OCc1ccccc1Cl + Cl (hydrogen chloride) | chlorination of the aromatic ring | -1.293 | -1.248 |
| CC(C)(C)C1CC(=O)N(C(F)(F)F)C1 + C (methane) → CC(C)C (isobutane) + CC1CC(=O)N(C(F)(F)F)C1 | exchange of groups with methane | 0.162 | 0.070 |
| CC(C)(C)C1CC(=O)N(C(F)(F)F)C1 + ClCl (chlorine) → CC(C)(CCl)C1CC(=O)N(C(F)(F)F)C1 + Cl (hydrogen chloride) | chlorination of a saturated carbon | -1.225 | -1.189 |
| CC(C)(C)C1CC(=O)N(C(F)(F)F)C1 + ClCl (chlorine) → CC(C)(C)C1CN(C(F)(F)F)C(=O)C1Cl + Cl (hydrogen chloride) | chlorination of a saturated carbon | -1.107 | -1.069 |
| COP(=O)(OC)Oc1ccc(CO)o1 + C (methane) → CO (methanol) + COP(=O)(OC)Oc1ccc(C)o1 | exchange of groups with methane | 0.167 | 0.079 |
| COP(=O)(OC)Oc1ccc(CO)o1 + O (water) → COP(=O)(O)OC + OCc1ccc(O)o1 | hydrolysis of the phosphate | -0.089 | -0.192 |
| COP(=O)(OC)Oc1ccc(CO)o1 + O[N+](=O)[O-] (nitric acid) → COP(=O)(OC)Oc1cc([N+](=O)[O-])c(CO)o1 + O (water) | nitration of the aromatic ring with nitric acid | -1.248 | -1.152 |
| COP(=O)(OC)Oc1ccc(CO)o1 → COP(=O)(OC)Oc1ccc(C=O)o1 + [H][H] (hydrogen) | loss of hydrogen from the alcohol | 0.639 | 0.289 |
| NC1CCN(N)C1 + ClCl (chlorine) → NC1CN(N)CC1Cl + Cl (hydrogen chloride) | chlorination of a saturated carbon | -1.281 | -1.254 |
| NC1CCN(N)C1 + ClCl (chlorine) → NN1CCC(N)(Cl)C1 + Cl (hydrogen chloride) | chlorination of a saturated carbon | -1.508 | -1.471 |
| CN(C)NCC(=O)O + ClCl (chlorine) → CN(C)NC(Cl)C(=O)O + Cl (hydrogen chloride) | chlorination of a saturated carbon | -1.310 | -1.281 |
| CN(C)NCC(=O)O → CNN(C)C + O=C=O (carbon dioxide) | loss of carbon dioxide | -0.131 | -0.634 |
| CN(C)NCC(=O)O + CN (methylamine) → CNC(=O)CNN(C)C + O (water) | condensation of the acid with methylamine | -0.319 | -0.330 |
| CN(C)NCC(=O)O + CO (methanol) → COC(=O)CNN(C)C + O (water) | esterification with methanol | -0.174 | -0.151 |
| NC(=O)c1cc2ccc(CO)cc2o1 + ClCl (chlorine) → NC(=O)c1cc2cc(Cl)c(CO)cc2o1 + Cl (hydrogen chloride) | chlorination of the aromatic ring | -1.264 | -1.231 |
| NC(=O)c1cc2ccc(CO)cc2o1 + ClCl (chlorine) → NC(=O)c1cc2ccc(C(O)Cl)cc2o1 + Cl (hydrogen chloride) | chlorination of a saturated carbon | -1.434 | -1.391 |
| NC(=O)c1cc2ccc(CO)cc2o1 + O (water) → N (ammonia) + O=C(O)c1cc2ccc(CO)cc2o1 | hydrolysis of the C(=O)-N bond | 0.169 | 0.190 |
| NC(=O)c1cc2ccc(CO)cc2o1 + C (methane) → Cc1cc2ccc(CO)cc2o1 + NC=O (formamide) | exchange of groups with methane | 0.296 | 0.197 |
| CC#CC(OC(C)=O)c1ccccc1 + O[N+](=O)[O-] (nitric acid) → CC#CC(OC(C)=O)c1ccc([N+](=O)[O-])cc1 + O (water) | nitration of the aromatic ring with nitric acid | -1.322 | -1.251 |
| CC#CC(OC(C)=O)c1ccccc1 + ClCl (chlorine) → CC#CC(OC(C)=O)c1ccc(Cl)cc1 + Cl (hydrogen chloride) | chlorination of the aromatic ring | -1.281 | -1.251 |
| CC#CC(OC(C)=O)c1ccccc1 + C (methane) → CC#CCOC(C)=O + Cc1ccccc1 (toluene) | exchange of groups with methane | 0.196 | 0.053 |
| CC#CC(OC(C)=O)c1ccccc1 + O (water) → CC#CC(O)c1ccccc1 + CC(=O)O (acetic acid) | hydrolysis of the C(=O)-O bond | 0.137 | 0.073 |
| CCC(N)(O)CC1CO1 → CCC(N)=CC1CO1 + O (water) | loss of water | 0.505 | -0.020 |
| CCC(N)(O)CC1CO1 + ClCl (chlorine) → CC(Cl)C(N)(O)CC1CO1 + Cl (hydrogen chloride) | chlorination of a saturated carbon | -1.351 | -1.321 |
| CCC(N)(O)CC1CO1 + C (methane) → CCC (propane) + NC(O)CC1CO1 | exchange of groups with methane | 0.301 | 0.198 |
| CCC(N)(O)CC1CO1 → CC=C(N)CC1CO1 + O (water) | loss of water | 0.504 | -0.031 |